## Conformers (computed, gas phase, atoms numbered as in the SMILES, hydrogens last, from a machine-learned potential, ±0.4 kJ/mol)

### Cc1ccc(COC(=O)/C=C/B(O)O)cc1

conformer	shape	ΔE (kJ/mol)
1	C4-C5-C6-O7 -79°; C5-C6-O7-C8 -84°; C6-O7-C8-O9 -2°; O7-C8-C10-C11 180°; C10-C11-B12-O13 0°	0.00
2	C4-C5-C6-O7 -81°; C5-C6-O7-C8 -84°; C6-O7-C8-O9 -3°; O7-C8-C10-C11 -179°; C10-C11-B12-O13 -6°	2.77
3	C4-C5-C6-O7 100°; C5-C6-O7-C8 -84°; C6-O7-C8-O9 -3°; O7-C8-C10-C11 -179°; C10-C11-B12-O13 -178°	11.11
4	C4-C5-C6-O7 -80°; C5-C6-O7-C8 -85°; C6-O7-C8-O9 -3°; O7-C8-C10-C11 -3°; C10-C11-B12-O13 179°	12.97
5	C4-C5-C6-O7 -99°; C5-C6-O7-C8 84°; C6-O7-C8-O9 3°; O7-C8-C10-C11 3°; C10-C11-B12-O13 0°	13.00

### Cc1ccc(COC(=O)/C=C/Br)cc1

conformer	shape	ΔE (kJ/mol)
1	C4-C5-C6-O7 95°; C5-C6-O7-C8 -86°; C6-O7-C8-O9 -2°; O7-C8-C10-C11 179°	0.00
2	C4-C5-C6-O7 -76°; C5-C6-O7-C8 -82°; C6-O7-C8-O9 -3°; O7-C8-C10-C11 -177°	0.25
3	C4-C5-C6-O7 -85°; C5-C6-O7-C8 -86°; C6-O7-C8-O9 -4°; O7-C8-C10-C11 -4°	1.65
4	C4-C5-C6-O7 -90°; C5-C6-O7-C8 180°; C6-O7-C8-O9 0°; O7-C8-C10-C11 -180°	2.46
5	C4-C5-C6-O7 -89°; C5-C6-O7-C8 180°; C6-O7-C8-O9 0°; O7-C8-C10-C11 180°	2.51

### Cc1ccc(COC(=O)/C=C\Br)cc1

conformer	shape	ΔE (kJ/mol)
1	C4-C5-C6-O7 -93°; C5-C6-O7-C8 86°; C6-O7-C8-O9 2°; O7-C8-C10-C11 -180°	0.00
2	C4-C5-C6-O7 -81°; C5-C6-O7-C8 -84°; C6-O7-C8-O9 -3°; O7-C8-C10-C11 -174°	0.10
3	C4-C5-C6-O7 84°; C5-C6-O7-C8 86°; C6-O7-C8-O9 3°; O7-C8-C10-C11 -175°	0.10
4	C4-C5-C6-O7 -82°; C5-C6-O7-C8 -179°; C6-O7-C8-O9 0°; O7-C8-C10-C11 -178°	2.53

### Cc1ccc(COC(=O)/C=C/C(=O)O)cc1

conformer	shape	ΔE (kJ/mol)
1	C4-C5-C6-O7 97°; C5-C6-O7-C8 -85°; C6-O7-C8-O9 -2°; O7-C8-C10-C11 179°; C10-C11-C12-O13 -1°	0.00
2	C4-C5-C6-O7 -84°; C5-C6-O7-C8 -86°; C6-O7-C8-O9 -2°; O7-C8-C10-C11 178°; C10-C11-C12-O13 177°	1.20
3	C4-C5-C6-O7 -89°; C5-C6-O7-C8 180°; C6-O7-C8-O9 0°; O7-C8-C10-C11 -180°; C10-C11-C12-O13 1°	2.54
4	C4-C5-C6-O7 81°; C5-C6-O7-C8 -178°; C6-O7-C8-O9 0°; O7-C8-C10-C11 180°; C10-C11-C12-O13 1°	2.61
5	C4-C5-C6-O7 -89°; C5-C6-O7-C8 -180°; C6-O7-C8-O9 0°; O7-C8-C10-C11 0°; C10-C11-C12-O13 0°	4.22

### Cc1ccc(COC(=O)/C=C/[SiH3])cc1

conformer	shape	ΔE (kJ/mol)
1	C4-C5-C6-O7 -84°; C5-C6-O7-C8 -87°; C6-O7-C8-O9 -3°; O7-C8-C10-C11 177°	0.00
2	C4-C5-C6-O7 93°; C5-C6-O7-C8 -87°; C6-O7-C8-O9 -2°; O7-C8-C10-C11 178°	0.05
3	C4-C5-C6-O7 -89°; C5-C6-O7-C8 -179°; C6-O7-C8-O9 0°; O7-C8-C10-C11 -179°	2.36
4	C4-C5-C6-O7 77°; C5-C6-O7-C8 179°; C6-O7-C8-O9 0°; O7-C8-C10-C11 178°	2.41
5	C4-C5-C6-O7 -83°; C5-C6-O7-C8 -86°; C6-O7-C8-O9 -3°; O7-C8-C10-C11 -6°	2.46

### Cc1ccc(COC(=O)/C=C\[SiH3])cc1

conformer	shape	ΔE (kJ/mol)
1	C4-C5-C6-O7 -83°; C5-C6-O7-C8 -85°; C6-O7-C8-O9 -2°; O7-C8-C10-C11 179°	0.00
2	C4-C5-C6-O7 97°; C5-C6-O7-C8 -86°; C6-O7-C8-O9 -2°; O7-C8-C10-C11 180°	0.01
3	C4-C5-C6-O7 -82°; C5-C6-O7-C8 -86°; C6-O7-C8-O9 -2°; O7-C8-C10-C11 179°	0.01
4	C4-C5-C6-O7 -79°; C5-C6-O7-C8 -84°; C6-O7-C8-O9 -3°; O7-C8-C10-C11 -180°	0.02
5	C4-C5-C6-O7 -82°; C5-C6-O7-C8 -179°; C6-O7-C8-O9 0°; O7-C8-C10-C11 -180°	2.67